Conformers (computed, isolated molecules, atoms numbered as in the SMILES, hydrogens last, from a machine-learned potential, ±0.1 kcal/mol)

C=CCC[C@](Br)(C=C)O[C@@]1(O)C[C@H](OC)C1

conformer,shape,energy above the lowest (kcal/mol)
1,C1-C2-C3-C4 120°; C2-C3-C4-C5 -178°; C3-C4-C5-Br6 -175°; C4-C5-C7-C8 -129°; C4-C5-O9-C10 -75°,0.00
2,C1-C2-C3-C4 120°; C2-C3-C4-C5 -179°; C3-C4-C5-Br6 -174°; C4-C5-C7-C8 7°; C4-C5-O9-C10 159°,0.29
3,C1-C2-C3-C4 -119°; C2-C3-C4-C5 180°; C3-C4-C5-Br6 180°; C4-C5-C7-C8 -117°; C4-C5-O9-C10 -153°,0.53
4,C1-C2-C3-C4 -116°; C2-C3-C4-C5 -175°; C3-C4-C5-Br6 63°; C4-C5-C7-C8 -119°; C4-C5-O9-C10 -38°,0.94
5,C1-C2-C3-C4 -136°; C2-C3-C4-C5 71°; C3-C4-C5-Br6 -77°; C4-C5-C7-C8 9°; C4-C5-O9-C10 -156°,3.03

C=CCC[C@]1(C(C)(C)CO)CCCN[C@H]1NC(C)=O

conformer,shape,energy above the lowest (kcal/mol)
1,C1-C2-C3-C4 -1°; C2-C3-C4-C5 168°; C3-C4-C5-C6 163°; C4-C5-C6-C7 39°; C5-C6-C9-O10 -66°; C4 on C5 equatorial; C6 on C5 axial; N16 on C15 equatorial; hydrogen bond O10-H···N14 1.88 Å; hydrogen bond N16-H···O10 2.11 Å,0.00
2,C1-C2-C3-C4 117°; C2-C3-C4-C5 168°; C3-C4-C5-C6 55°; C4-C5-C6-C7 44°; C5-C6-C9-O10 -63°; hydrogen bond O10-H···N14 1.86 Å; hydrogen bond N16-H···O10 2.04 Å,0.30
3,C1-C2-C3-C4 113°; C2-C3-C4-C5 166°; C3-C4-C5-C6 167°; C4-C5-C6-C7 37°; C5-C6-C9-O10 176°; C4 on C5 equatorial; C6 on C5 axial; N16 on C15 equatorial,2.65
4,C1-C2-C3-C4 -2°; C2-C3-C4-C5 177°; C3-C4-C5-C6 164°; C4-C5-C6-C7 172°; C5-C6-C9-O10 92°; hydrogen bond O10-H···O19 1.94 Å; hydrogen bond N16-H···O10 1.89 Å,6.31
5,C1-C2-C3-C4 -118°; C2-C3-C4-C5 173°; C3-C4-C5-C6 66°; C4-C5-C6-C7 -86°; C5-C6-C9-O10 176°; C4 on C5 equatorial; C6 on C5 axial; N16 on C15 equatorial,6.79

C=CCC[C@]1(C(C)(C)CO)CCCN[C@@H]1NC(C)=O

conformer,shape,energy above the lowest (kcal/mol)
1,C1-C2-C3-C4 -117°; C2-C3-C4-C5 -180°; C3-C4-C5-C6 73°; C4-C5-C6-C7 -92°; C5-C6-C9-O10 65°; C4 on C5 axial; C6 on C5 equatorial; N16 on C15 equatorial; hydrogen bond N14-H···O19 2.23 Å; hydrogen bond N16-H···O10 1.85 Å,0.00
2,C1-C2-C3-C4 116°; C2-C3-C4-C5 174°; C3-C4-C5-C6 70°; C4-C5-C6-C7 32°; C5-C6-C9-O10 59°; C4 on C5 axial; C6 on C5 equatorial; N16 on C15 equatorial,0.10
3,C1-C2-C3-C4 122°; C2-C3-C4-C5 -162°; C3-C4-C5-C6 -67°; C4-C5-C6-C7 85°; C5-C6-C9-O10 -60°; C4 on C5 equatorial; C6 on C5 axial; N16 on C15 axial,3.80
4,C1-C2-C3-C4 2°; C2-C3-C4-C5 171°; C3-C4-C5-C6 173°; C4-C5-C6-C7 59°; C5-C6-C9-O10 -55°; C4 on C5 axial; C6 on C5 equatorial; N16 on C15 equatorial; hydrogen bond O10-H···O19 2.05 Å,3.82
5,C1-C2-C3-C4 -116°; C2-C3-C4-C5 -167°; C3-C4-C5-C6 -66°; C4-C5-C6-C7 -36°; C5-C6-C9-O10 74°; C4 on C5 equatorial; C6 on C5 axial; N16 on C15 axial,4.18

C=CCC[C@]1(F)SC[C@H]1C(=O)[C@H](CN)NCO

conformer,shape,energy above the lowest (kcal/mol)
1,C1-C2-C3-C4 3°; C2-C3-C4-C5 82°; C3-C4-C5-F6 -68°; C8-C9-C10-O11 7°; C9-C10-C12-C13 -172°; hydrogen bond N14-H···O11 2.21 Å; hydrogen bond O17-H···N14 1.83 Å,0.00
2,C1-C2-C3-C4 -133°; C2-C3-C4-C5 73°; C3-C4-C5-F6 179°; C8-C9-C10-O11 171°; C9-C10-C12-C13 -59°; hydrogen bond N14-H···O17 2.11 Å; hydrogen bond O17-H···O11 2.03 Å,2.47
3,C1-C2-C3-C4 0°; C2-C3-C4-C5 -176°; C3-C4-C5-F6 -58°; C8-C9-C10-O11 -141°; C9-C10-C12-C13 -108°; hydrogen bond O17-H···O11 1.92 Å,4.34
4,C1-C2-C3-C4 -2°; C2-C3-C4-C5 -89°; C3-C4-C5-F6 61°; C8-C9-C10-O11 -177°; C9-C10-C12-C13 -169°; hydrogen bond O17-H···N14 1.91 Å,4.81
5,C1-C2-C3-C4 -115°; C2-C3-C4-C5 -74°; C3-C4-C5-F6 66°; C8-C9-C10-O11 -20°; C9-C10-C12-C13 -154°; hydrogen bond O17-H···O11 2.20 Å,5.76